Computed bonds broken and formed (isolated molecules, 298.15 K, bond dissociation enthalpies in kJ/mol, ±2 kJ/mol)

COC(=O)C(N)N + ClCl → COC(=O)C(N)Cl + NCl: ΔH -3.8 kJ/mol
  broken: C-N in COC(=O)C(N)N 290.4, Cl-Cl in ClCl 242.0
  formed: C-Cl in COC(=O)C(N)Cl 279.8, N-Cl in NCl 256.4

COC(=O)C(N)N(C)C + CCl → COC(C)=O + CN(C)C(N)Cl: ΔH -45.7 kJ/mol
  broken: C-C in COC(=O)C(N)N(C)C 355.0, C-Cl in CCl 349.7
  formed: C-C in COC(C)=O 395.3, C-Cl in CN(C)C(N)Cl 355.1